Computed conformers of C[C@H]1S[C@H]2C[C@H](B(O)O)CO[C@]2(C)[C@@]1(Cl)[C@H](O)S (isolated molecules, atoms numbered as in the SMILES, hydrogens last, ±0.1 kcal/mol)

conformer: shape, energy above the lowest (kcal/mol)
- 1: C5-C6-B7-O8 82°; C6-B7-O8-H27 -178°; C6-B7-O9-H28 6°; C12-C14-C16-O17 -50°; C14-C16-O17-H35 -163°; S3 on C4 equatorial; B7 on C6 axial; C13 on C12 axial; C14 on C12 equatorial; hydrogen bond O9-H···O11 2.10 Å, 0.00
- 2: C5-C6-B7-O8 19°; C6-B7-O8-H27 178°; C6-B7-O9-H28 -179°; C12-C14-C16-O17 -51°; C14-C16-O17-H35 13°; S3 on C4 equatorial; B7 on C6 axial; C13 on C12 axial; C14 on C12 equatorial; hydrogen bond O17-H···O11 1.87 Å, 1.64
- 3: C5-C6-B7-O8 18°; C6-B7-O8-H27 178°; C6-B7-O9-H28 -179°; C12-C14-C16-O17 -42°; C14-C16-O17-H35 -28°; S3 on C4 equatorial; B7 on C6 axial; C13 on C12 axial; C14 on C12 equatorial; hydrogen bond O17-H···O11 2.16 Å, 2.23
- 4: C5-C6-B7-O8 -96°; C6-B7-O8-H27 5°; C6-B7-O9-H28 3°; C12-C14-C16-O17 -50°; C14-C16-O17-H35 -163°; S3 on C4 equatorial; B7 on C6 axial; C13 on C12 axial; C14 on C12 equatorial; hydrogen bond O8-H···O11 2.10 Å, 2.97
- 5: C5-C6-B7-O8 -37°; C6-B7-O8-H27 3°; C6-B7-O9-H28 -4°; C12-C14-C16-O17 -51°; C14-C16-O17-H35 8°; hydrogen bond O17-H···O11 1.87 Å, 5.47